## Calculated conformers (gas phase, atoms numbered as in the SMILES, hydrogens last, from a machine-learned potential, ±0.1 kcal/mol)

### CC(=O)N(CCO)[C@@H]1C[C@@]2(NC(=O)c3nnn[nH]3)[C@@H]1[C@@H](NN)N2C

| conformer | shape | relative energy (kcal/mol) |
| --- | --- | --- |
| 1 | C1-C2-N4-C5 11°; C2-N4-C5-C6 98°; N4-C5-C6-O7 -62°; C5-C6-O7-H32 82°; C2-N4-C8-C9 41°; hydrogen bond N21-H···O3 1.88 Å | 0.00 |
| 2 | C1-C2-N4-C5 -29°; C2-N4-C5-C6 124°; N4-C5-C6-O7 -60°; C5-C6-O7-H32 95°; C2-N4-C8-C9 -31°; hydrogen bond N22-H···N23 2.26 Å | 1.98 |
| 3 | C1-C2-N4-C5 174°; C2-N4-C5-C6 88°; N4-C5-C6-O7 -58°; C5-C6-O7-H32 -15°; C2-N4-C8-C9 -161°; hydrogen bond O7-H···O3 1.95 Å | 2.69 |
| 4 | C1-C2-N4-C5 -26°; C2-N4-C5-C6 -75°; N4-C5-C6-O7 -66°; C5-C6-O7-H32 -69°; C2-N4-C8-C9 -51° | 5.41 |
| 5 | C1-C2-N4-C5 178°; C2-N4-C5-C6 75°; N4-C5-C6-O7 62°; C5-C6-O7-H32 162°; C2-N4-C8-C9 34°; hydrogen bond N21-H···O7 2.17 Å | 5.99 |

### CC(=O)N(CCO)[C@@H]1C[C@@]2(NC(=O)c3nnn[nH]3)[C@@H]1[C@H](NN)N2C

| conformer | shape | relative energy (kcal/mol) |
| --- | --- | --- |
| 1 | C1-C2-N4-C5 -171°; C2-N4-C5-C6 85°; N4-C5-C6-O7 -50°; C5-C6-O7-H32 -37°; C2-N4-C8-C9 167°; hydrogen bond O7-H···O3 2.16 Å | 0.00 |
| 2 | C1-C2-N4-C5 19°; C2-N4-C5-C6 -94°; N4-C5-C6-O7 -59°; C5-C6-O7-H32 76°; C2-N4-C8-C9 169° | 1.68 |
| 3 | C1-C2-N4-C5 25°; C2-N4-C5-C6 88°; N4-C5-C6-O7 -64°; C5-C6-O7-H32 166°; C2-N4-C8-C9 167° | 1.74 |
| 4 | C1-C2-N4-C5 177°; C2-N4-C5-C6 85°; N4-C5-C6-O7 -178°; C5-C6-O7-H32 72°; C2-N4-C8-C9 -163° | 7.38 |
| 5 | C1-C2-N4-C5 9°; C2-N4-C5-C6 85°; N4-C5-C6-O7 64°; C5-C6-O7-H32 71°; C2-N4-C8-C9 30°; hydrogen bond N22-H···O7 2.19 Å | 10.38 |

### C=C(C)/C(=C/OC(F)(F)F)C1CC1

| conformer | shape | relative energy (kcal/mol) |
| --- | --- | --- |
| 1 | C1-C2-C4-C5 175°; C4-C5-O6-C7 -176°; C5-O6-C7-F8 -61°; C2-C4-C11-C12 -67° | 0.00 |
| 2 | C1-C2-C4-C5 49°; C4-C5-O6-C7 -174°; C5-O6-C7-F8 -60°; C2-C4-C11-C12 49° | 1.49 |
| 3 | C1-C2-C4-C5 49°; C4-C5-O6-C7 164°; C5-O6-C7-F8 -61°; C2-C4-C11-C12 123° | 1.58 |
| 4 | C1-C2-C4-C5 55°; C4-C5-O6-C7 169°; C5-O6-C7-F8 61°; C2-C4-C11-C12 -137° | 2.83 |

### CCc1c(NC)cnc(N)c1OC(=O)c1ccccc1C(=O)OC

| conformer | shape | relative energy (kcal/mol) |
| --- | --- | --- |
| 1 | C1-C2-C3-C4 83°; C3-C4-N5-C6 -171°; N8-C9-N10-H35 16°; C9-C11-O12-C13 -88°; C11-O12-C13-O14 -5°; hydrogen bond N10-H···O22 2.03 Å | 0.00 |
| 2 | C1-C2-C3-C4 -89°; C3-C4-N5-C6 172°; N8-C9-N10-H35 152°; C9-C11-O12-C13 -88°; C11-O12-C13-O14 -5°; hydrogen bond N10-H···O22 2.05 Å | 0.53 |
| 3 | C1-C2-C3-C4 85°; C3-C4-N5-C6 -170°; N8-C9-N10-H35 -5°; C9-C11-O12-C13 -68°; C11-O12-C13-O14 -2°; hydrogen bond N10-H···O14 2.24 Å | 1.44 |
| 4 | C1-C2-C3-C4 88°; C3-C4-N5-C6 -171°; N8-C9-N10-H35 7°; C9-C11-O12-C13 69°; C11-O12-C13-O14 -3°; hydrogen bond N10-H···O14 2.22 Å | 1.56 |
| 5 | C1-C2-C3-C4 -77°; C3-C4-N5-C6 -165°; N8-C9-N10-H35 127°; C9-C11-O12-C13 68°; C11-O12-C13-O14 2°; hydrogen bond N10-H···O14 2.24 Å | 1.63 |

### C=CCNCC

| conformer | shape | relative energy (kcal/mol) |
| --- | --- | --- |
| 1 | C1-C2-C3-N4 -123°; C2-C3-N4-C5 -180°; C3-N4-C5-C6 -177° | 0.00 |
| 2 | C1-C2-C3-N4 126°; C2-C3-N4-C5 -74°; C3-N4-C5-C6 -177° | 0.22 |
| 3 | C1-C2-C3-N4 6°; C2-C3-N4-C5 180°; C3-N4-C5-C6 -177° | 0.34 |
| 4 | C1-C2-C3-N4 -10°; C2-C3-N4-C5 -83°; C3-N4-C5-C6 -178° | 0.72 |
| 5 | C1-C2-C3-N4 -122°; C2-C3-N4-C5 177°; C3-N4-C5-C6 75° | 0.80 |

### O=C(OCCc1ccccc1)[C@@H](O)F

| conformer | shape | relative energy (kcal/mol) |
| --- | --- | --- |
| 1 | O1-C2-O3-C4 -4°; C2-O3-C4-C5 -80°; O3-C4-C5-C6 -61°; C4-C5-C6-C7 91°; O1-C2-C12-O13 -22°; hydrogen bond O13-H···O1 2.15 Å | 0.00 |
| 2 | O1-C2-O3-C4 -2°; C2-O3-C4-C5 -176°; O3-C4-C5-C6 -180°; C4-C5-C6-C7 99°; O1-C2-C12-O13 -19°; hydrogen bond O13-H···O1 2.15 Å | 0.47 |
| 3 | O1-C2-O3-C4 -2°; C2-O3-C4-C5 -172°; O3-C4-C5-C6 67°; C4-C5-C6-C7 -90°; O1-C2-C12-O13 -18°; hydrogen bond O13-H···O1 2.14 Å | 0.65 |
| 4 | O1-C2-O3-C4 1°; C2-O3-C4-C5 133°; O3-C4-C5-C6 -64°; C4-C5-C6-C7 96°; O1-C2-C12-O13 -18°; hydrogen bond O13-H···O1 2.13 Å | 0.68 |
| 5 | O1-C2-O3-C4 5°; C2-O3-C4-C5 82°; O3-C4-C5-C6 60°; C4-C5-C6-C7 85°; O1-C2-C12-O13 149° | 1.59 |